Conformers of CC(=O)C[C@@H](Cc1ccncc1)C(=O)O (calculated, gas phase, atoms numbered as in the SMILES, hydrogens last, ±0.1 kcal/mol)

conformer: shape | energy above the lowest (kcal/mol)
1: C1-C2-C4-C5 151°; C2-C4-C5-C6 171°; C4-C5-C6-C7 59°; C5-C6-C7-C8 83°; C4-C5-C13-O14 -5° | 0.00
2: C1-C2-C4-C5 -166°; C2-C4-C5-C6 63°; C4-C5-C6-C7 51°; C5-C6-C7-C8 -103°; C4-C5-C13-O14 2° | 0.12
3: C1-C2-C4-C5 171°; C2-C4-C5-C6 -62°; C4-C5-C6-C7 -48°; C5-C6-C7-C8 104°; C4-C5-C13-O14 29° | 0.17
4: C1-C2-C4-C5 -172°; C2-C4-C5-C6 -65°; C4-C5-C6-C7 -51°; C5-C6-C7-C8 104°; C4-C5-C13-O14 21° | 0.24
5: C1-C2-C4-C5 174°; C2-C4-C5-C6 177°; C4-C5-C6-C7 -62°; C5-C6-C7-C8 110°; C4-C5-C13-O14 158° | 0.96